# Computed tautomers (isolated molecules, 298.15 K, ±0.4 kcal/mol)

| tautomer A | tautomer B | ΔH (A to B) (kcal/mol) | ΔG (A to B) (kcal/mol) | B at equilibrium (%) |
| --- | --- | --- | --- | --- |
| CCOC(=O)CC(N)=O | CCOC(=O)CC(=N)O | 12.9 | 13.0 | <1 |
| CCOC(=O)CC(N)=O | CCOC(O)=CC(=N)O | 23.9 | 24.7 | <1 |
| CCOC(=O)CC(N)=O | CCOC(=O)C=C(N)O | 7.3 | 8.1 | <1 |
| CCOC(=O)CC1CC1 | CCOC(O)=CC1CC1 | 24.4 | 25.0 | <1 |
| CCOC(=O)CC=O | CCOC(=O)C=CO | -3.6 | -2.0 | 97 |
| CCOC(=O)CCO | CCOC(O)=CCO | 26.3 | 26.1 | <1 |
| CCOC(=O)CF | CCOC(O)=CF | 26.6 | 26.7 | <1 |
| CCOC(=O)CN | CCOC(O)C=N | 21.9 | 22.6 | <1 |